Conformers, calculated (gas phase, atoms numbered as in the SMILES, hydrogens last, from a machine-learned potential, ±0.1 kcal/mol)

C#C[C@@H]1[C@@H](C)[C@H](Sc2nnco2)CC[C@H](C(C)=O)[C@@H]1Cl:

conformer: shape | energy above the lowest (kcal/mol)
1: C4-C6-S7-C8 155°; C6-S7-C8-N9 -2°; C14-C15-C16-C17 179° | 0.00
2: C4-C6-S7-C8 155°; C6-S7-C8-N9 -1°; C14-C15-C16-C17 -16° | 0.45
3: C4-C6-S7-C8 153°; C6-S7-C8-N9 -2°; C14-C15-C16-C17 -175° | 0.92
4: C4-C6-S7-C8 163°; C6-S7-C8-N9 -5°; C14-C15-C16-C17 149° | 2.03
5: C4-C6-S7-C8 89°; C6-S7-C8-N9 4°; C14-C15-C16-C17 151° | 2.67

C#C[C@@H]1[C@H](C)[C@@H](Sc2nnco2)CC[C@@H](C(C)=O)[C@@H]1Cl:

1: C4-C6-S7-C8 -157°; C6-S7-C8-N9 3°; C14-C15-C16-C17 -105° | 0.00
2: C4-C6-S7-C8 51°; C6-S7-C8-N9 -118°; C14-C15-C16-C17 -95° | 2.54
3: C4-C6-S7-C8 68°; C6-S7-C8-N9 -2°; C14-C15-C16-C17 93° | 2.76
4: C4-C6-S7-C8 -87°; C6-S7-C8-N9 143°; C14-C15-C16-C17 -95° | 3.23
5: C4-C6-S7-C8 -159°; C6-S7-C8-N9 3°; C14-C15-C16-C17 83° | 3.64

CC(=O)N[C@@]12N[C@@H](C)SC[C@@H]1O[C@@H](S(N)(=O)=O)O2:

1: C1-C2-N4-C5 167°; C2-N4-C5-N6 45°; O12-C13-S14-N15 -57°; C13-S14-N15-H32 -75°; hydrogen bond N4-H···O16 2.06 Å; hydrogen bond N6-H···O3 1.91 Å | 0.00
2: C1-C2-N4-C5 166°; C2-N4-C5-N6 54°; O12-C13-S14-N15 166°; C13-S14-N15-H32 -59°; hydrogen bond N4-H···O16 2.25 Å; hydrogen bond N6-H···O3 1.99 Å | 0.68
3: C1-C2-N4-C5 163°; C2-N4-C5-N6 48°; O12-C13-S14-N15 -63°; C13-S14-N15-H32 105°; hydrogen bond N4-H···O17 2.19 Å; hydrogen bond N6-H···O3 1.93 Å | 1.32
4: C1-C2-N4-C5 -164°; C2-N4-C5-N6 171°; O12-C13-S14-N15 48°; C13-S14-N15-H32 58°; hydrogen bond N15-H···O3 1.95 Å | 3.05
5: C1-C2-N4-C5 -177°; C2-N4-C5-N6 179°; O12-C13-S14-N15 48°; C13-S14-N15-H32 -75°; hydrogen bond N15-H···O3 1.90 Å | 3.58